Deprotonation enthalpies, calculated (gas phase, 298.15 K, ±0.02 eV)

COCC(O)COOC

ion formed: atom | deprotonation enthalpy (eV)
- COCC([O-])COOC: O | 15.926

COCC(O)CSC

- COCC([O-])CSC: O | 15.914

COOCC(C)O

- COOCC(C)[O-]: O | 16.139

COOCC(O)CBr

- COOCC([O-])CBr: O | 15.677

COOCC(O)CC#N

- COOCC([O-])CC#N: O | 15.534
- COOCC(O)[CH-]C#N: C | 15.799

COOCC(O)CO

- COOCC([O-])CO: O | 15.580
- COOCC(O)C[O-]: O | 15.682